Enthalpies of homolysis, computed (gas phase, 298.15 K, some bonds left out, ±1.9 kJ/mol):

COOCN(C)C

bond: radicals formed; enthalpy of homolysis (kJ/mol)
O-O: methoxy radical, C[O] + CN(C)C[O]; 159.8
C-O: CO[O] + [CH2]N(C)C; 271.4
C-O: methyl radical, [CH3] + CN(C)CO[O]; 276.4
C-N: C[N]COOC + methyl radical, [CH3]; 336.2
C-H: [CH2]N(C)COOC + hydrogen atom, [H]; 387.7

COOCNC(C)=O

O-O: methoxy radical, C[O] + CC(=O)NC[O]; 163.1
C-O: CO[O] + [CH2]NC(C)=O; 274.6
C-O: methyl radical, [CH3] + CC(=O)NCO[O]; 284.1
C-C: COOCN[C]=O + methyl radical, [CH3]; 370.7
C-N: COOC[NH] + acetyl radical, C[C]=O; 404.0
C-H: [CH2]C(=O)NCOOC + hydrogen atom, [H]; 411.8
N-H: COOC[N]C(C)=O + hydrogen atom, [H]; 455.7

COOCP(C)C

O-O: methoxy radical, C[O] + CP(C)C[O]; 129.7
C-O: CO[O] + [CH2]P(C)C; 260.5
C-O: methyl radical, [CH3] + CP(C)CO[O]; 278.8
C-P: COOC[P]C + methyl radical, [CH3]; 316.4
C-H: [CH2]P(C)COOC + hydrogen atom, [H]; 411.0

COOCS(C)(=O)=O

O-O: methoxy radical, C[O] + CS(=O)(=O)C[O]; 165.3
C-O: CO[O] + [CH2]S(C)(=O)=O; 285.9
C-S: COOC[S](=O)=O + methyl radical, [CH3]; 294.3
C-O: methyl radical, [CH3] + CS(=O)(=O)CO[O]; 296.1
C-H: [CH2]S(=O)(=O)COOC + hydrogen atom, [H]; 436.9

COOC[Si](C)(C)C

O-O: methoxy radical, C[O] + C[Si](C)(C)C[O]; 125.2
C-O: CO[O] + [CH2][Si](C)(C)C; 266.7
C-O: methyl radical, [CH3] + C[Si](C)(C)CO[O]; 279.9
C-Si: COOC[Si](C)C + methyl radical, [CH3]; 388.1
C-H: [CH2][Si](C)(C)COOC + hydrogen atom, [H]; 423.4

COOCc1ccc(C#N)cc1

O-O: methoxy radical, C[O] + N#Cc1ccc(C[O])cc1; 162.8
C-O: CO[O] + [CH2]c1ccc(C#N)cc1; 231.9
C-O: methyl radical, [CH3] + N#Cc1ccc(CO[O])cc1; 286.4
C-H: COOCc1[c]cc(C#N)cc1 + hydrogen atom, [H]; 475.2
C-H: COOCc1c[c]c(C#N)cc1 + hydrogen atom, [H]; 479.0
C-C: COOCc1cc[c]cc1 + [C]#N; 559.1

COOCc1ccc(C(F)(F)F)cc1

O-O: methoxy radical, C[O] + [O]Cc1ccc(C(F)(F)F)cc1; 163.1
C-O: CO[O] + [CH2]c1ccc(C(F)(F)F)cc1; 235.3
C-O: methyl radical, [CH3] + [O]OCc1ccc(C(F)(F)F)cc1; 286.0
C-C: COOCc1cc[c]cc1 + F[C](F)F; 462.4
C-H: COOCc1[c]cc(C(F)(F)F)cc1 + hydrogen atom, [H]; 474.9
C-H: COOCc1c[c]c(C(F)(F)F)cc1 + hydrogen atom, [H]; 477.5
C-F: COOCc1ccc([C](F)F)cc1 + fluorine atom, [F]; 497.8

COOCc1ccc(C)cc1

O-O: methoxy radical, C[O] + Cc1ccc(C[O])cc1; 163.7
C-O: CO[O] + [CH2]c1ccc(C)cc1; 236.2
C-O: methyl radical, [CH3] + Cc1ccc(CO[O])cc1; 282.8
C-H: [CH2]c1ccc(COOC)cc1 + hydrogen atom, [H]; 374.0
C-C: COOCc1cc[c]cc1 + methyl radical, [CH3]; 432.3
C-H: COOCc1c[c]c(C)cc1 + hydrogen atom, [H]; 470.7
C-H: COOCc1[c]cc(C)cc1 + hydrogen atom, [H]; 471.5